## Electron affinities of radicals (calculated, gas phase, 298.15 K, ±0.5 kcal/mol)

| radical | anion | electron affinity (kcal/mol) |
| --- | --- | --- |
| COC(=O)[CH]C=CN | COC(=O)[CH-]C=CN | 29.6 |
| COC(=O)CC=C[NH] | COC(=O)CC=C[NH-] | 30.9 |
| COC=C[CH]C(=O)OC | COC=C[CH-]C(=O)OC | 34.1 |
| COC(=O)[CH]C=CO | COC(=O)[CH-]C=CO | 36.6 |
| COC(=O)[CH]C=CSC | COC(=O)[CH-]C=CSC | 42.6 |
| COC(=O)[CH]C=CS | COC(=O)[CH-]C=CS | 43.7 |
| [CH2]C(=O)NC=CCC(=O)OC | [CH2-]C(=O)NC=CCC(=O)OC | 44.2 |
| COC(=O)[CH]C=CNC(C)=O | COC(=O)[CH-]C=CNC(C)=O | 44.4 |
| COC(=O)[CH]C=Cc1ccc(F)cc1 | COC(=O)[CH-]C=Cc1ccc(F)cc1 | 45.8 |
| COC(=O)[CH]C=Cc1ccccc1 | COC(=O)[CH-]C=Cc1ccccc1 | 46.0 |
| COC(=O)[CH]C=Cc1ccc(Cl)cc1 | COC(=O)[CH-]C=Cc1ccc(Cl)cc1 | 47.6 |
| COC(=O)CC=C[O] | COC(=O)CC=C[O-] | 48.2 |
| COC(=O)CC=C[S] | COC(=O)CC=C[S-] | 54.0 |
| COC(=O)CC=C[N]C(C)=O | COC(=O)CC=C[N-]C(C)=O | 58.6 |
| COC(=O)[CH]C=C[N+](=O)[O-] | COC(=O)[CH-]C=C[N+](=O)[O-] | 68.1 |